Reaction enthalpies from bond strengths (computed, isolated molecules, 298.15 K, bond dissociation enthalpies in kJ/mol, from a machine-learned potential, ±2 kJ/mol)

CCC1CCN(SC)C1 + ammonia (N) → methylamine (CN) + CCC1CCN(S)C1; broken C-S in CCC1CCN(SC)C1 231.5, N-H in ammonia (N) 448.6; formed C-N in methylamine (CN) 352.4, S-H in CCC1CCN(S)C1 285.8; ΔH 680.1 - 638.2 = 41.9 kJ/mol